Reaction enthalpies from bond strengths, calculated (gas phase, 298.15 K, bond dissociation enthalpies in kcal/mol, from a machine-learned potential, ±0.6 kcal/mol)

C=Cc1cccc(C(=O)COC)c1 + hydrogen fluoride, F -> C=Cc1cccc(F)c1 + COCC=O
Broken: C-C in C=Cc1cccc(C(=O)COC)c1 97.1, F-H in hydrogen fluoride, F 136.3
Formed: C-F in C=Cc1cccc(F)c1 126.4, C-H in COCC=O 88.8
ΔH = 233.4 - 215.2 = 18.2 kcal/mol